Computed bonds broken and formed (gas phase, 298.15 K, bond dissociation enthalpies in kJ/mol, machine-learned potential, ±1.9 kJ/mol):

C=CCCN=[N+]=[N-] + Br -> [N-]=[N+]=NCCBr + C=C: ΔH 29.6 kJ/mol
  broken: C-C in C=CCCN=[N+]=[N-] 424.0, Br-H in Br 364.7
  formed: C-Br in [N-]=[N+]=NCCBr 297.0, C-H in C=C 462.1

CC(=O)CN=[N+]=[N-] + S -> [N-]=[N+]=NCS + CC=O: ΔH 38.5 kJ/mol
  broken: C-C in CC(=O)CN=[N+]=[N-] 307.0, S-H in S 380.5
  formed: C-S in [N-]=[N+]=NCS 276.1, C-H in CC=O 372.9